# Heats of reaction (calculated, isolated molecules, 298.15 K, ±0.03 eV)

reaction,ΔH (eV)
CC1CCCC(F)N1 + ClCl ⇌ FC1CCCC(CCl)N1 + Cl,-1.254
CCC1CCCC(C)N1 + C ⇌ CC + CC1CCCC(C)N1,0.100